## Computed proton affinities (gas phase, 298.15 K, machine-learned potential, ±1.9 kJ/mol)

### COC=CCN(C)C

ion formed,atom,proton affinity (kJ/mol)
COC=CC[NH+](C)C,N,990

### COC=CCOC(C)=O

ion formed,atom,proton affinity (kJ/mol)
COC=CCOC(C)=[OH+],O,883
C[OH+]C=CCOC(C)=O,O,813
COC=CC[OH+]C(C)=O,O,797

### COC=CCS

ion formed,atom,proton affinity (kJ/mol)
COC=CC[SH2+],S,829
C[OH+]C=CCS,O,820